Bond strengths, calculated (isolated molecules, 298.15 K, ±0.6 kcal/mol)

**FC(F)(F)c1ccc2c(S)c[nH]c2c1**

bond: radicals formed, bond dissociation enthalpy (kcal/mol)
C-F: [F] + F[C](F)c1ccc2c(S)c[nH]c2c1, 119.6
C-C: F[C](F)F + Sc1c[nH]c2c[c]ccc12, 111.6
C-S: FC(F)(F)c1ccc2[c]c[nH]c2c1 + [SH], 95.4
C-H: FC(F)(F)c1[c]cc2c(S)c[nH]c2c1 + [H], 114.5
C-H: FC(F)(F)c1c[c]c2c(S)c[nH]c2c1 + [H], 114.6
S-H: FC(F)(F)c1ccc2c([S])c[nH]c2c1 + [H], 75.6
C-H: FC(F)(F)c1ccc2c(S)[c][nH]c2c1 + [H], 120.4
N-H: FC(F)(F)c1ccc2c(c1)[N]C=C2S + [H], 88.0
C-H: FC(F)(F)c1[c]c2[nH]cc(S)c2cc1 + [H], 115.1

**CCC1CCN(c2ccccc2)C(=O)C1**

C-C: [CH3] + [CH2]C1CCN(c2ccccc2)C(=O)C1, 89.7
C-C: [CH2]C + O=C1C[CH]CCN1c1ccccc1, 87.1
C-N: CCC1CC[N]C(=O)C1 + [c]1ccccc1, 104.3
C-H: [CH2]CC1CCN(c2ccccc2)C(=O)C1 + [H], 101.3
C-H: C[CH]C1CCN(c2ccccc2)C(=O)C1 + [H], 99.0
C-H: CC[C]1CCN(c2ccccc2)C(=O)C1 + [H], 96.6
C-H: CCC1[CH]CN(c2ccccc2)C(=O)C1 + [H], 99.3
C-H: CCC1C[CH]N(c2ccccc2)C(=O)C1 + [H], 90.9
C-H: CCC1CCN(c2[c]cccc2)C(=O)C1 + [H], 111.9
C-H: CCC1CCN(c2c[c]ccc2)C(=O)C1 + [H], 112.6
C-H: CCC1CCN(c2cc[c]cc2)C(=O)C1 + [H], 113.2
C-H: CCC1[CH]C(=O)N(c2ccccc2)CC1 + [H], 93.2